Calculated positions (Å) and forces (eV/Å, ±0.009), a distorted molecule. Atoms in the order of the SMILES, hydrogens last

## C=CO[C@H](/C=C/C(=C)C)S(C)(=O)=O

Energy above the relaxed shape: 5.46 eV

atom x y z Fx Fy Fz
C1 2.72 1.79 2.44 -0.12 0.09 0.93
C2 1.40 1.62 2.08 5.90 9.38 11.99
O3 1.05 1.00 1.17 -6.06 -8.81 -12.00
C4 -0.38 0.78 0.94 2.40 2.84 -0.58
C5 -0.69 -0.51 0.38 -7.90 5.30 0.11
C6 0.06 -1.29 -0.19 2.51 -6.39 -2.67
C7 -0.37 -2.57 -0.81 5.21 -1.29 -1.84
C8 0.59 -3.45 -1.34 2.46 4.06 4.38
C9 -1.69 -2.86 -1.13 -3.93 -3.28 2.48
S10 -1.01 2.39 0.01 4.38 -11.19 -6.55
C11 0.09 2.17 -1.60 -2.61 -0.35 1.55
O12 -2.26 2.00 -0.39 -4.80 0.07 -0.64
O13 -0.60 3.49 0.63 2.05 8.15 4.94
H14 3.04 2.41 3.35 -0.78 -1.12 -1.87
H15 3.46 1.22 1.86 -0.27 0.42 0.55
H16 0.69 2.31 2.58 -0.01 -0.53 0.18
H17 -0.90 0.99 1.79 -1.09 0.08 2.85
H18 -1.78 -0.51 0.00 1.26 -0.25 1.45
H19 1.04 -1.11 -0.04 3.33 -0.10 0.04
H20 1.70 -3.32 -0.91 -2.25 0.08 -1.34
H21 0.46 -4.39 -1.70 -1.05 -2.06 -1.19
H22 -2.39 -2.78 -0.20 1.22 -1.07 -0.76
H23 -2.19 -2.12 -1.56 -1.63 3.34 -2.89
H24 -1.89 -3.81 -1.71 0.40 1.11 0.95
H25 -0.19 1.24 -2.13 -0.14 0.37 0.54
H26 -0.38 3.00 -2.09 0.95 0.40 -0.61
H27 1.13 2.12 -1.33 0.57 0.75 0.01